Bond lengths and angles (computed, gas phase, atoms numbered as in the SMILES, hydrogens last):

**O=C(OCS[C@@]12CCCC[C@@H]1C2)c1ccccc1**

bond     length (Å)
O1=C2    1.207
C2-O3    1.346
O3-C4    1.433
C4-S5    1.789
S5-C6    1.784
C6-C7    1.525
C7-C8    1.530
C8-C9    1.523
C9-C10   1.525
C10-C11  1.512
C11-C12  1.499
C2-C13   1.486
C13:C14  1.395
C14:C15  1.390
C15:C16  1.391
C16:C17  1.392
C17:C18  1.388
C11-C6   1.518
C18:C13  1.394
C12-C6   1.511

angle       value (degrees)
O1-C2-O3    124.2
O1-C2-C13   123.9
O3-C2-C13   111.9
C2-O3-C4    116.6
O3-C4-S5    111.7
C4-S5-C6    101.6
S5-C6-C7    116.7
S5-C6-C11   117.5
S5-C6-C12   111.7
C7-C6-C11   120.0
C7-C6-C12   118.7
C11-C6-C12  59.3
C6-C7-C8    113.9
C7-C8-C9    112.3

**O=C(O)c1ccc2ccccc2n1**

bond     length (Å)
O1=C2    1.201
C2-O3    1.333
C2-C4    1.505
C4:C5    1.410
C5:C6    1.368
C6:C7    1.415
C7:C8    1.415
C8:C9    1.370
C9:C10   1.414
C10:C11  1.370
C11:C12  1.414
C12:N13  1.361
N13:C4   1.314
C12:C7   1.417

angle       value (degrees)
O1-C2-O3    123.3
O1-C2-C4    122.9
O3-C2-C4    113.9
C2-C4-C5    119.7
C2-C4-N13   115.8
C5-C4-N13   124.6
C4-C5-C6    118.0
C5-C6-C7    119.5
C6-C7-C8    122.8
C6-C7-C12   118.1
C8-C7-C12   119.1
C7-C8-C9    120.3
C8-C9-C10   120.4
C9-C10-C11  120.6

**CS(=O)(=O)OC1CCCCC1**

bond     length (Å)
C1-S2    1.753
S2=O3    1.426
S2=O4    1.427
S2-O5    1.576
O5-C6    1.464
C6-C7    1.512
C7-C8    1.527
C8-C9    1.525
C9-C10   1.525
C10-C11  1.527
C11-C6   1.513

angle       value (degrees)
C1-S2-O3    109.7
C1-S2-O4    109.9
C1-S2-O5    97.5
O3-S2-O4    118.7
O3-S2-O5    109.5
O4-S2-O5    109.5
S2-O5-C6    114.9
O5-C6-C7    107.5
O5-C6-C11   108.8
C7-C6-C11   112.6
C6-C7-C8    110.0
C7-C8-C9    111.2
C8-C9-C10   110.8
C9-C10-C11  111.2

**C#CCC1=CCC[C@@H]1CC(C)=O**

bond     length (Å)
C1#C2    1.206
C2-C3    1.466
C3-C4    1.504
C4=C5    1.336
C5-C6    1.503
C6-C7    1.536
C7-C8    1.539
C8-C9    1.521
C9-C10   1.514
C10-C11  1.505
C10=O12  1.213
C8-C4    1.517

angle       value (degrees)
C1-C2-C3    179.2
C2-C3-C4    113.3
C3-C4-C5    124.8
C3-C4-C8    124.0
C5-C4-C8    111.0
C4-C5-C6    112.3
C5-C6-C7    102.2
C6-C7-C8    105.6
C7-C8-C9    112.1
C7-C8-C4    102.1
C9-C8-C4    116.5
C8-C9-C10   115.0
C9-C10-C11  116.0
C9-C10-O12  122.1